Bonds broken and formed, computed (gas phase, 298.15 K, bond dissociation enthalpies in kcal/mol, from a machine-learned potential, ±0.5 kcal/mol):

CCN1CCC(C#N)C1 + CCl (chloromethane) → CN1CCC(C#N)C1 + CCCl (chloroethane)
Broken: N-C in CCN1CCC(C#N)C1 78.4, C-Cl in CCl (chloromethane) 83.6
Formed: N-C in CN1CCC(C#N)C1 78.0, C-Cl in CCCl (chloroethane) 84.7
ΔH = 162.0 - 162.7 = -0.7 kcal/mol

CCN1CCC(C(=O)O)C1 + [H][H] (hydrogen) → O=CO (formic acid) + CCN1CCCC1
Broken: C-C in CCN1CCC(C(=O)O)C1 91.4, H-H in [H][H] (hydrogen) 104.1
Formed: C-H in O=CO (formic acid) 98.4, C-H in CCN1CCCC1 97.4
ΔH = 195.5 - 195.8 = -0.3 kcal/mol